Calculated conformers (isolated molecules, atoms numbered as in the SMILES, hydrogens last, ±0.4 kJ/mol)

CC(C)(C)CC(=O)[C@@H](O)[C@@H]1CO1:

conformer	shape	ΔE (kJ/mol)
1	C1-C2-C5-C6 174°; C2-C5-C6-O7 76°; C5-C6-C8-O9 174°; C6-C8-O9-H25 4°; C6-C8-C10-C11 150°; hydrogen bond O9-H···O7 1.96 Å	0.0
2	C1-C2-C5-C6 -171°; C2-C5-C6-O7 -55°; C5-C6-C8-O9 174°; C6-C8-O9-H25 2°; C6-C8-C10-C11 148°; hydrogen bond O9-H···O7 1.96 Å	0.1
3	C1-C2-C5-C6 180°; C2-C5-C6-O7 1°; C5-C6-C8-O9 177°; C6-C8-O9-H25 1°; C6-C8-C10-C11 149°; hydrogen bond O9-H···O7 1.95 Å	1.7
4	C1-C2-C5-C6 -57°; C2-C5-C6-O7 -18°; C5-C6-C8-O9 164°; C6-C8-O9-H25 12°; C6-C8-C10-C11 -102°; hydrogen bond O9-H···O7 1.99 Å	13.0

CC(C)(C)CC(=O)[C@@H](O)[C@H]1CO1:

conformer	shape	ΔE (kJ/mol)
1	C1-C2-C5-C6 175°; C2-C5-C6-O7 15°; C5-C6-C8-O9 -175°; C6-C8-O9-H25 -1°; C6-C8-C10-C11 -126°; hydrogen bond O9-H···O7 1.95 Å	0.0
2	C1-C2-C5-C6 -67°; C2-C5-C6-O7 72°; C5-C6-C8-O9 173°; C6-C8-O9-H25 9°; C6-C8-C10-C11 -131°; hydrogen bond O9-H···O7 1.96 Å	0.7
3	C1-C2-C5-C6 67°; C2-C5-C6-O7 -21°; C5-C6-C8-O9 155°; C6-C8-O9-H25 25°; C6-C8-C10-C11 -39°; hydrogen bond O9-H···O7 2.07 Å	2.9
4	C1-C2-C5-C6 56°; C2-C5-C6-O7 77°; C5-C6-C8-O9 157°; C6-C8-O9-H25 22°; C6-C8-C10-C11 -40°; hydrogen bond O9-H···O7 2.05 Å	3.1
5	C1-C2-C5-C6 -66°; C2-C5-C6-O7 76°; C5-C6-C8-O9 161°; C6-C8-O9-H25 20°; C6-C8-C10-C11 -28°; hydrogen bond O9-H···O7 2.02 Å	3.3

CSc1oc(Br)cc1C(N)=O:

conformer	shape	ΔE (kJ/mol)
1	C1-S2-C3-O4 78°; C7-C8-C9-N10 -178°; C8-C9-N10-H16 -8°	0.0
2	C1-S2-C3-O4 4°; C7-C8-C9-N10 -3°; C8-C9-N10-H16 -171°	9.0
3	C1-S2-C3-O4 110°; C7-C8-C9-N10 25°; C8-C9-N10-H16 21°	11.2

O=[N+]([O-])[C@@H](OC[C@@H]1CCCNOC1)c1nnon1:

conformer	shape	ΔE (kJ/mol)
1	O1-N2-C4-O5 5°; N2-C4-O5-C6 -82°; C4-O5-C6-C7 -175°; O5-C6-C7-C8 178°; N2-C4-C14-N15 -55°	0.0
2	O1-N2-C4-O5 -6°; N2-C4-O5-C6 -79°; C4-O5-C6-C7 174°; O5-C6-C7-C8 56°; N2-C4-C14-N15 139°	0.8
3	O1-N2-C4-O5 176°; N2-C4-O5-C6 -80°; C4-O5-C6-C7 173°; O5-C6-C7-C8 -70°; N2-C4-C14-N15 133°	1.3
4	O1-N2-C4-O5 3°; N2-C4-O5-C6 -80°; C4-O5-C6-C7 -172°; O5-C6-C7-C8 -175°; N2-C4-C14-N15 -54°	4.5
5	O1-N2-C4-O5 -5°; N2-C4-O5-C6 78°; C4-O5-C6-C7 -167°; O5-C6-C7-C8 -66°; N2-C4-C14-N15 142°	5.2

O=[N+]([O-])[C@@H](OC[C@H]1CCCNOC1)c1nnon1:

conformer	shape	ΔE (kJ/mol)
1	O1-N2-C4-O5 3°; N2-C4-O5-C6 -81°; C4-O5-C6-C7 179°; O5-C6-C7-C8 -60°; N2-C4-C14-N15 -55°	0.0
2	O1-N2-C4-O5 1°; N2-C4-O5-C6 -82°; C4-O5-C6-C7 170°; O5-C6-C7-C8 160°; N2-C4-C14-N15 -57°	0.1
3	O1-N2-C4-O5 -4°; N2-C4-O5-C6 -79°; C4-O5-C6-C7 176°; O5-C6-C7-C8 -61°; N2-C4-C14-N15 136°	2.8
4	O1-N2-C4-O5 178°; N2-C4-O5-C6 -82°; C4-O5-C6-C7 -83°; O5-C6-C7-C8 167°; N2-C4-C14-N15 142°	3.1
5	O1-N2-C4-O5 58°; N2-C4-O5-C6 54°; C4-O5-C6-C7 178°; O5-C6-C7-C8 55°; N2-C4-C14-N15 75°	4.1